## Conformers (computed, gas phase, atoms numbered as in the SMILES, hydrogens last, ±0.4 kJ/mol)

### O=C(O)[C@@H]1CN[C@@]2(COC3CCCC3)CCCC[C@H]12

{"conformer": "1", "shape": "O1-C2-O3-H20 -1°; O1-C2-C4-C5 92°; N6-C7-C8-O9 62°; C7-C8-O9-C10 -175°; C8-O9-C10-C11 -75°; N6 on C7 equatorial; C8 on C7 axial; C4 on C19 equatorial", "energy_above_the_lowest_kj_per_mol": 0.0}
{"conformer": "2", "shape": "O1-C2-O3-H20 -1°; O1-C2-C4-C5 94°; N6-C7-C8-O9 59°; C7-C8-O9-C10 -174°; C8-O9-C10-C11 79°; N6 on C7 equatorial; C8 on C7 axial; C4 on C19 equatorial", "energy_above_the_lowest_kj_per_mol": 0.5}
{"conformer": "3", "shape": "O1-C2-O3-H20 -1°; O1-C2-C4-C5 89°; N6-C7-C8-O9 59°; C7-C8-O9-C10 -179°; C8-O9-C10-C11 -173°; N6 on C7 equatorial; C8 on C7 axial; C4 on C19 equatorial", "energy_above_the_lowest_kj_per_mol": 1.3}
{"conformer": "4", "shape": "O1-C2-O3-H20 -1°; O1-C2-C4-C5 94°; N6-C7-C8-O9 57°; C7-C8-O9-C10 -178°; C8-O9-C10-C11 -173°; N6 on C7 equatorial; C8 on C7 axial; C4 on C19 equatorial", "energy_above_the_lowest_kj_per_mol": 3.2}
{"conformer": "5", "shape": "O1-C2-O3-H20 0°; O1-C2-C4-C5 148°; N6-C7-C8-O9 -48°; C7-C8-O9-C10 179°; C8-O9-C10-C11 -165°; N6 on C7 equatorial; C8 on C7 axial; C4 on C19 equatorial", "energy_above_the_lowest_kj_per_mol": 3.7}

### O=C(O)[C@@H]1CN[C@]2(COC3CCCC3)CCCC[C@@H]12

{"conformer": "1", "shape": "O1-C2-O3-H20 -1°; O1-C2-C4-C5 113°; N6-C7-C8-O9 -58°; C7-C8-O9-C10 -173°; C8-O9-C10-C11 -67°; N6 on C7 equatorial; C8 on C7 axial; C4 on C19 equatorial", "energy_above_the_lowest_kj_per_mol": 0.0}
{"conformer": "2", "shape": "O1-C2-O3-H20 -1°; O1-C2-C4-C5 107°; N6-C7-C8-O9 52°; C7-C8-O9-C10 -177°; C8-O9-C10-C11 80°; N6 on C7 equatorial; C8 on C7 axial; C4 on C19 equatorial", "energy_above_the_lowest_kj_per_mol": 0.5}
{"conformer": "3", "shape": "O1-C2-O3-H20 0°; O1-C2-C4-C5 35°; N6-C7-C8-O9 51°; C7-C8-O9-C10 -170°; C8-O9-C10-C11 -68°; N6 on C7 equatorial; C8 on C7 axial; C4 on C19 equatorial", "energy_above_the_lowest_kj_per_mol": 4.2}
{"conformer": "4", "shape": "O1-C2-O3-H20 0°; O1-C2-C4-C5 20°; N6-C7-C8-O9 -35°; C7-C8-O9-C10 -75°; C8-O9-C10-C11 -58°; N6 on C7 equatorial; C8 on C7 axial; C4 on C19 equatorial", "energy_above_the_lowest_kj_per_mol": 12.6}
{"conformer": "5", "shape": "O1-C2-O3-H20 -1°; O1-C2-C4-C5 104°; N6-C7-C8-O9 174°; C7-C8-O9-C10 -179°; C8-O9-C10-C11 173°; N6 on C7 equatorial; C8 on C7 axial; C4 on C19 equatorial", "energy_above_the_lowest_kj_per_mol": 13.8}

### O=C(O)[C@@H]1CN[C@]2(COC3CCCC3)CCCC[C@H]12

{"conformer": "1", "shape": "O1-C2-O3-H20 0°; O1-C2-C4-C5 15°; N6-C7-C8-O9 169°; C7-C8-O9-C10 177°; C8-O9-C10-C11 -171°; N6 on C7 axial; C8 on C7 equatorial; C4 on C19 equatorial", "energy_above_the_lowest_kj_per_mol": 0.0}
{"conformer": "2", "shape": "O1-C2-O3-H20 1°; O1-C2-C4-C5 23°; N6-C7-C8-O9 62°; C7-C8-O9-C10 -148°; C8-O9-C10-C11 76°", "energy_above_the_lowest_kj_per_mol": 8.9}
{"conformer": "3", "shape": "O1-C2-O3-H20 1°; O1-C2-C4-C5 19°; N6-C7-C8-O9 59°; C7-C8-O9-C10 171°; C8-O9-C10-C11 169°; hydrogen bond N6-H···O9 2.26 Å", "energy_above_the_lowest_kj_per_mol": 8.9}
{"conformer": "4", "shape": "O1-C2-O3-H20 0°; O1-C2-C4-C5 13°; N6-C7-C8-O9 -72°; C7-C8-O9-C10 149°; C8-O9-C10-C11 -76°; N6 on C7 axial; C8 on C7 equatorial; C4 on C19 equatorial", "energy_above_the_lowest_kj_per_mol": 9.4}
{"conformer": "5", "shape": "O1-C2-O3-H20 1°; O1-C2-C4-C5 154°; N6-C7-C8-O9 51°; C7-C8-O9-C10 -103°; C8-O9-C10-C11 -79°; N6 on C7 axial; C8 on C7 equatorial; C4 on C19 equatorial", "energy_above_the_lowest_kj_per_mol": 12.6}

### CC(C)(N)C#N

{"conformer": "1", "shape": "C1-C2-N4-H13 -61°", "energy_above_the_lowest_kj_per_mol": 0.0}
{"conformer": "2", "shape": "C1-C2-N4-H13 61°", "energy_above_the_lowest_kj_per_mol": 9.0}

### CC(=O)NCOC(=N)Cc1ccc(C#N)cc1

{"conformer": "1", "shape": "C1-C2-N4-C5 -168°; C2-N4-C5-O6 73°; N4-C5-O6-C7 65°; C5-O6-C7-N8 10°; O6-C7-C9-C10 82°", "energy_above_the_lowest_kj_per_mol": 0.0}
{"conformer": "2", "shape": "C1-C2-N4-C5 -176°; C2-N4-C5-O6 92°; N4-C5-O6-C7 69°; C5-O6-C7-N8 -3°; O6-C7-C9-C10 178°", "energy_above_the_lowest_kj_per_mol": 1.8}
{"conformer": "3", "shape": "C1-C2-N4-C5 21°; C2-N4-C5-O6 65°; N4-C5-O6-C7 65°; C5-O6-C7-N8 11°; O6-C7-C9-C10 62°", "energy_above_the_lowest_kj_per_mol": 7.4}
{"conformer": "4", "shape": "C1-C2-N4-C5 16°; C2-N4-C5-O6 75°; N4-C5-O6-C7 71°; C5-O6-C7-N8 1°; O6-C7-C9-C10 -179°", "energy_above_the_lowest_kj_per_mol": 9.4}
{"conformer": "5", "shape": "C1-C2-N4-C5 173°; C2-N4-C5-O6 -83°; N4-C5-O6-C7 176°; C5-O6-C7-N8 5°; O6-C7-C9-C10 179°", "energy_above_the_lowest_kj_per_mol": 13.8}

### N/N=C/C=C/S

{"conformer": "1", "shape": "H7-N1-N2-C3 30°; N2-C3-C4-C5 179°; C4-C5-S6-H12 1°", "energy_above_the_lowest_kj_per_mol": 0.0}
{"conformer": "2", "shape": "H7-N1-N2-C3 30°; N2-C3-C4-C5 180°; C4-C5-S6-H12 -178°", "energy_above_the_lowest_kj_per_mol": 1.7}
{"conformer": "3", "shape": "H7-N1-N2-C3 28°; N2-C3-C4-C5 -8°; C4-C5-S6-H12 -1°", "energy_above_the_lowest_kj_per_mol": 11.0}
{"conformer": "4", "shape": "H7-N1-N2-C3 27°; N2-C3-C4-C5 -14°; C4-C5-S6-H12 159°", "energy_above_the_lowest_kj_per_mol": 11.3}